# Calculated conformers (isolated molecules, atoms numbered as in the SMILES, hydrogens last, machine-learned potential, ±0.4 kJ/mol)

## C=CN(NC(C)=O)C(=O)O

conformer	shape	energy above the lowest (kJ/mol)
1	C1-C2-N3-N4 2°; C2-N3-N4-C5 -103°; N3-N4-C5-C6 14°; C2-N3-C8-O9 2°; N3-C8-O10-H18 180°	0.0
2	C1-C2-N3-N4 1°; C2-N3-N4-C5 -108°; N3-N4-C5-C6 18°; C2-N3-C8-O9 180°; N3-C8-O10-H18 180°	1.3
3	C1-C2-N3-N4 4°; C2-N3-N4-C5 98°; N3-N4-C5-C6 165°; C2-N3-C8-O9 -176°; N3-C8-O10-H18 179°	2.1
4	C1-C2-N3-N4 -5°; C2-N3-N4-C5 -98°; N3-N4-C5-C6 -170°; C2-N3-C8-O9 -5°; N3-C8-O10-H18 -179°	3.1
5	C1-C2-N3-N4 4°; C2-N3-N4-C5 -76°; N3-N4-C5-C6 -25°; C2-N3-C8-O9 6°; N3-C8-O10-H18 3°	4.3

## Cn1cnc2c(CC#CC3CCC3)cc(C[N+](=O)[O-])c(B(O)O)c21

conformer	shape	energy above the lowest (kJ/mol)
1	C5-C6-C7-C8 -172°; C14-C15-C16-N17 -82°; C15-C16-N17-O18 106°; C15-C20-B21-O22 -51°; C20-B21-O22-H41 -1°; hydrogen bond O22-H···O19 1.85 Å	0.0
2	C5-C6-C7-C8 -168°; C14-C15-C16-N17 -82°; C15-C16-N17-O18 -72°; C15-C20-B21-O22 -59°; C20-B21-O22-H41 2°; hydrogen bond O22-H···O18 1.93 Å	9.5
3	C5-C6-C7-C8 -173°; C14-C15-C16-N17 -83°; C15-C16-N17-O18 -71°; C15-C20-B21-O22 -58°; C20-B21-O22-H41 1°; hydrogen bond O22-H···O18 1.91 Å	10.8
4	C5-C6-C7-C8 77°; C14-C15-C16-N17 -84°; C15-C16-N17-O18 -70°; C15-C20-B21-O22 -60°; C20-B21-O22-H41 2°; hydrogen bond O22-H···O18 1.92 Å	20.4
5	C5-C6-C7-C8 179°; C14-C15-C16-N17 -100°; C15-C16-N17-O18 -74°; C15-C20-B21-O22 61°; C20-B21-O22-H41 6°	22.4

## C=CC(C=C)N/C=C/c1ccc(C#N)cc1

conformer	shape	energy above the lowest (kJ/mol)
1	C1-C2-C3-C4 -115°; C2-C3-C4-C5 -112°; C2-C3-N6-C7 -159°; C3-N6-C7-C8 -15°; C7-C8-C9-C10 -162°	0.0
2	C1-C2-C3-C4 -119°; C2-C3-C4-C5 122°; C2-C3-N6-C7 -60°; C3-N6-C7-C8 -151°; C7-C8-C9-C10 11°	2.5
3	C1-C2-C3-C4 14°; C2-C3-C4-C5 -120°; C2-C3-N6-C7 -162°; C3-N6-C7-C8 -154°; C7-C8-C9-C10 -163°	2.7
4	C1-C2-C3-C4 -105°; C2-C3-C4-C5 -114°; C2-C3-N6-C7 -180°; C3-N6-C7-C8 -149°; C7-C8-C9-C10 -165°	3.2
5	C1-C2-C3-C4 9°; C2-C3-C4-C5 -122°; C2-C3-N6-C7 57°; C3-N6-C7-C8 156°; C7-C8-C9-C10 -11°	4.4

## C=CC(C=C)N/C=C\c1ccc(C#N)cc1

conformer	shape	energy above the lowest (kJ/mol)
1	C1-C2-C3-C4 14°; C2-C3-C4-C5 -119°; C2-C3-N6-C7 -162°; C3-N6-C7-C8 -157°; C7-C8-C9-C10 -31°	0.0
2	C1-C2-C3-C4 -122°; C2-C3-C4-C5 117°; C2-C3-N6-C7 -177°; C3-N6-C7-C8 156°; C7-C8-C9-C10 29°	1.2
3	C1-C2-C3-C4 -117°; C2-C3-C4-C5 -132°; C2-C3-N6-C7 -66°; C3-N6-C7-C8 156°; C7-C8-C9-C10 -150°	2.8
4	C1-C2-C3-C4 -124°; C2-C3-C4-C5 8°; C2-C3-N6-C7 -71°; C3-N6-C7-C8 159°; C7-C8-C9-C10 -151°	3.3

## NCCC(=S)OC[SiH3]

conformer	shape	energy above the lowest (kJ/mol)
1	H9-N1-C2-C3 -61°; N1-C2-C3-C4 -68°; C2-C3-C4-S5 93°; C3-C4-O6-C7 177°; C4-O6-C7-Si8 180°	0.0
2	H9-N1-C2-C3 57°; N1-C2-C3-C4 -66°; C2-C3-C4-S5 98°; C3-C4-O6-C7 174°; C4-O6-C7-Si8 -88°	0.5
3	H9-N1-C2-C3 -174°; N1-C2-C3-C4 55°; C2-C3-C4-S5 76°; C3-C4-O6-C7 172°; C4-O6-C7-Si8 -85°	0.8
4	H9-N1-C2-C3 60°; N1-C2-C3-C4 180°; C2-C3-C4-S5 96°; C3-C4-O6-C7 177°; C4-O6-C7-Si8 -178°	2.3
5	H9-N1-C2-C3 -174°; N1-C2-C3-C4 -180°; C2-C3-C4-S5 95°; C3-C4-O6-C7 178°; C4-O6-C7-Si8 -180°	3.3

## O=C(N[C@H]1CNc2ccccc2C1)[C@@H]1CS1

conformer	shape	energy above the lowest (kJ/mol)
1	O1-C2-N3-C4 -4°; C2-N3-C4-C5 163°; O1-C2-C14-C15 -118°	0.0
2	O1-C2-N3-C4 0°; C2-N3-C4-C5 77°; O1-C2-C14-C15 -114°	7.2